Reaction thermochemistry, computed (isolated molecules, 298.15 K, from a machine-learned potential, ±1 kcal/mol)

reaction: ΔH (kcal/mol)
- CN(c1ccnnc1)C1NCC2CCC2N1 + ClCl ⇌ CN(c1ccnnc1Cl)C1NCC2CCC2N1 + Cl: -27.7
- CN(c1ccnnc1)C1NCC2CCC2N1 + O[N+](=O)[O-] ⇌ CN(c1ccnnc1[N+](=O)[O-])C1NCC2CCC2N1 + O: -22.8
- CN(c1ccnnn1)C1OCSC2CCNCC21 + OO ⇌ CN(c1ccnnn1)C1OCS(=O)C2CCNCC12 + O: -48.7
- CN(c1ccnnn1)C1OCSC2CCNCC21 + ClCl ⇌ CN(c1cc(Cl)nnn1)C1OCSC2CCNCC21 + Cl: -24.8